Computed positions (Å), displacements from the relaxed shape (Å), forces (kJ/mol/Å, ±0.9) and work on the way back, half of force times distance (kJ/mol), distorted molecules. Atoms in the order of the SMILES, hydrogens last

## O=C(Cc1ccc(F)cc1)C(=O)CC(F)(F)F

25
positions, displacements, forces, work
O -1.019 -1.704 -2.028 0.000 0.000 0.000 -2.0 -0.3 -4.1 0.0
C -0.738 -1.633 -0.855 0.000 0.000 0.000 3.1 -0.7 3.7 0.0
C 0.602 -1.990 -0.268 0.000 0.000 0.000 1.2 -1.4 -2.1 0.0
C 1.302 -0.706 0.115 0.000 0.000 0.000 0.3 4.3 9.4 0.0
C 1.271 -0.233 1.426 0.000 0.000 0.000 -0.7 -3.0 -1.5 0.0
C 1.876 0.973 1.760 0.000 0.000 0.000 -0.8 -0.1 0.1 0.0
C 2.501 1.696 0.762 0.000 0.000 0.000 1.1 2.5 -1.1 0.0
F 3.087 2.861 1.076 0.000 0.000 0.000 0.4 0.7 0.8 0.0
C 2.544 1.262 -0.551 0.000 0.000 0.000 -2.2 -2.3 8.1 0.0
C 1.935 0.055 -0.867 0.000 0.000 0.000 -3.9 120.1 339.6 0.0
C -1.803 -1.142 0.137 0.000 0.000 0.000 -0.6 0.9 -4.8 0.0
O -1.781 -1.519 1.283 0.000 0.000 0.000 -0.3 -0.7 4.5 0.0
C -2.885 -0.238 -0.414 0.000 0.000 0.000 -0.5 1.5 1.7 0.0
C -2.422 1.199 -0.427 0.000 0.000 0.000 -1.7 -0.5 2.0 0.0
F -2.158 1.642 0.804 0.000 0.000 0.000 -0.2 -0.2 0.4 0.0
F -3.357 1.995 -0.950 0.000 0.000 0.000 0.7 -0.4 -0.1 0.0
F -1.308 1.351 -1.151 0.000 0.000 0.000 1.1 0.6 -1.5 0.0
H 1.163 -2.540 -1.020 0.000 0.000 0.000 -1.7 1.1 1.1 0.0
H 0.452 -2.613 0.612 0.000 0.000 0.000 0.2 0.0 0.5 0.0
H 0.766 -0.809 2.190 0.000 0.000 0.000 0.1 0.4 0.3 0.0
H 1.863 1.353 2.770 0.000 0.000 0.000 0.1 -0.1 0.1 0.0
H 3.041 1.862 -1.299 0.000 0.000 0.000 0.4 0.3 -1.1 0.0
H 1.948 -0.268 -1.809 -0.001 0.029 0.081 5.4 -122.1 -354.2 16.1
H -3.119 -0.518 -1.438 0.000 0.000 0.000 -0.3 -0.8 -1.0 0.0
H -3.763 -0.305 0.221 0.000 0.000 0.000 0.5 0.1 -0.7 0.0

Sum of the work: 16.1 kJ/mol. Energy above the relaxed shape: 15.0 kJ/mol

## O=C(NB(O)O)Nc1ccc(Cl)cc1

22
positions, displacements, forces, work
O 1.363 0.768 2.722 0.036 0.026 -0.033 -194.1 -113.1 -188.8 1.8
C 0.794 0.301 1.658 -0.067 -0.082 -0.021 270.0 386.2 428.3 29.4
N 1.444 -0.606 0.960 0.019 -0.003 0.044 -144.2 -159.7 -338.1 8.6
B 2.640 -1.338 1.270 0.030 0.004 -0.043 43.7 84.7 358.1 6.9
O 3.073 -2.286 0.441 0.036 -0.003 0.018 -129.2 43.1 -141.2 3.7
O 3.229 -1.126 2.530 -0.010 -0.013 0.047 -3.9 -55.8 -178.7 3.8
N -0.286 0.986 1.187 -0.013 0.002 -0.006 -21.3 -208.6 -131.5 -0.3
C -0.958 0.747 -0.039 -0.025 0.005 -0.009 54.7 -211.9 124.8 1.8
C -1.224 1.807 -0.834 -0.023 -0.002 0.053 -14.4 206.3 -149.2 4.0
C -1.876 1.614 -2.034 0.010 0.013 0.042 3.6 -369.0 56.4 1.2
C -2.216 0.273 -2.398 0.065 -0.042 0.022 -110.8 325.8 -108.6 11.6
Cl -3.159 0.096 -3.867 -0.044 0.049 0.042 37.6 -15.8 27.8 0.6
C -2.050 -0.763 -1.559 -0.028 -0.005 0.019 48.7 -174.7 -67.4 0.9
C -1.341 -0.582 -0.416 0.022 -0.043 -0.041 27.5 246.9 144.3 8.0
H 0.963 -0.810 0.069 -0.052 -0.025 0.053 69.7 -13.1 58.2 0.1
H 3.821 -2.725 0.762 -0.003 0.003 0.024 152.9 -86.0 65.7 -0.4
H 2.836 -0.369 2.990 0.058 0.025 0.042 -36.7 2.7 -26.0 1.6
H -0.503 1.807 1.674 0.022 0.001 -0.041 -8.0 96.7 79.5 1.7
H -0.890 2.837 -0.648 -0.022 0.036 -0.027 -9.9 -62.7 44.9 1.6
H -2.108 2.341 -2.711 -0.010 -0.085 0.029 -38.7 192.6 -133.2 9.9
H -2.340 -1.741 -1.897 0.011 0.008 -0.046 -23.6 -24.8 19.0 0.7
H -1.246 -1.337 0.310 -0.047 0.025 0.003 26.6 -90.0 55.5 1.7

Sum of the work: 98.7 kJ/mol. Energy above the relaxed shape: 98.7 kJ/mol

## CN(C)CC(=O)[C@H](O)CC#N

23
positions, displacements, forces, work
C 2.093 -1.038 -1.342 0.125 0.045 0.005 -589.4 189.6 -602.7 34.1
N 0.735 -0.152 -0.896 -0.157 0.121 -0.105 771.6 -1460.0 1170.1 210.3
C 0.621 0.697 -1.725 0.110 -0.078 0.009 -510.9 1018.2 -1121.8 72.9
C 1.349 0.097 0.496 0.054 -0.212 0.008 -597.7 696.2 -214.4 90.8
C 0.147 0.558 1.377 0.082 -0.192 0.122 -10.5 1043.3 -115.3 107.6
O -0.119 2.002 1.576 0.001 0.103 -0.010 189.0 -742.1 -82.8 37.7
C -0.965 -0.236 1.615 -0.020 0.102 -0.025 -195.8 -521.6 275.5 28.1
O -0.848 -1.502 0.954 -0.147 0.073 -0.079 166.3 -109.7 -291.4 4.7
C -2.421 0.296 1.327 -0.040 0.143 -0.085 591.9 -50.4 325.7 29.3
C -2.596 0.375 0.029 0.062 0.046 0.041 -189.3 95.0 -630.4 16.6
N -2.990 0.388 -1.057 -0.157 -0.076 0.090 41.5 4.7 -37.2 5.1
H 3.028 -0.499 -1.534 0.154 -0.008 -0.006 -79.1 35.9 -64.8 6.0
H 1.318 -1.734 -2.245 -0.323 -0.222 0.047 315.9 228.1 131.1 73.3
H 2.271 -1.829 -0.834 0.062 0.064 -0.172 92.4 -457.3 442.7 49.8
H 0.060 0.364 -2.686 -0.049 0.046 -0.050 158.1 -22.5 83.4 6.5
H -0.181 1.334 -1.543 0.084 -0.071 -0.236 -232.5 126.2 134.2 30.1
H 1.212 1.522 -1.965 -0.159 0.119 0.035 287.9 67.1 -49.5 19.8
H 1.852 1.030 0.447 -0.116 -0.136 0.073 111.3 69.9 -18.8 11.9
H 1.727 -0.433 1.211 -0.067 0.031 0.136 317.1 -511.7 225.9 3.2
H -0.896 -0.696 2.824 -0.069 -0.221 0.105 -34.6 180.7 -280.4 33.5
H -0.301 -1.536 -0.012 0.062 -0.155 -0.151 -215.8 129.6 344.4 42.7
H -2.961 -0.436 1.678 0.110 0.149 -0.136 -311.9 -363.1 199.4 57.8
H -2.487 1.113 1.889 0.045 0.012 -0.033 -75.5 353.9 176.9 2.5

Sum of the work: 974.2 kJ/mol. Energy above the relaxed shape: 1030.8 kJ/mol

## CN(Cc1ccc(C(F)(F)F)cc1)[N+](=O)[O-]

25
positions, displacements, forces, work
C -0.426 3.036 -0.465 -0.063 0.138 0.115 -443.9 -37.1 -632.4 24.9
N -0.028 1.939 -1.638 -0.047 -0.100 0.050 471.4 1194.0 226.3 65.1
C -0.439 0.780 -1.864 0.236 0.022 -0.027 -1093.8 -765.2 -349.0 132.8
C -0.403 -0.079 -0.748 0.035 0.111 -0.062 130.0 -293.7 219.4 20.8
C -1.174 -0.141 0.379 0.143 0.071 -0.016 -128.6 -8.0 185.9 11.0
C -0.829 -1.017 1.483 0.265 0.039 0.008 -880.3 363.4 264.1 108.5
C 0.118 -1.886 1.521 0.097 0.001 0.047 116.9 3.6 42.0 -6.7
C 0.320 -2.886 2.594 0.030 -0.120 -0.065 -547.5 1147.5 687.5 99.4
F -0.785 -3.284 3.346 0.055 -0.111 0.099 97.4 70.5 -150.7 8.7
F 0.952 -3.754 2.273 -0.029 0.106 -0.050 740.5 -1240.0 -443.2 65.4
F 1.172 -2.226 3.615 0.167 -0.101 0.020 -144.5 -20.9 -91.7 11.9
C 0.970 -1.616 0.500 0.066 0.263 0.098 338.4 -537.9 -257.9 72.2
C 0.616 -0.987 -0.703 -0.057 0.049 -0.026 518.9 -96.6 -104.8 15.8
N 1.288 2.026 -1.878 -0.088 0.019 0.064 523.3 56.3 -95.7 25.6
O 2.155 3.010 -1.420 0.107 0.110 0.034 -415.0 -343.3 -146.4 43.6
O 1.693 1.056 -2.597 -0.099 -0.064 0.077 46.3 250.8 140.7 4.9
H -1.605 3.108 -0.539 -0.156 0.215 0.003 258.0 -36.7 63.5 24.0
H 0.032 2.633 0.285 -0.005 0.088 -0.087 171.0 -216.7 489.3 31.2
H 0.037 3.969 -0.687 0.051 0.062 0.076 24.6 39.3 -71.2 0.9
H -1.624 0.906 -1.954 0.109 -0.102 -0.049 138.9 26.9 8.9 -6.0
H -0.433 0.159 -2.818 -0.068 -0.163 -0.038 123.6 153.5 73.6 18.1
H -2.144 0.382 0.396 0.047 -0.044 0.007 66.0 -4.4 36.3 -1.8
H -1.647 -1.075 2.449 0.137 0.001 0.144 200.4 42.3 -285.5 6.8
H 1.772 -2.480 0.490 0.010 0.055 0.086 -73.2 216.4 -62.7 -2.9
H 1.438 -1.089 -1.627 0.083 -0.060 -0.112 -239.3 36.0 253.8 25.2

Sum of the work: 799.5 kJ/mol. Energy above the relaxed shape: 785.6 kJ/mol